Reaction thermochemistry, computed (isolated molecules, 298.15 K, from a machine-learned potential, ±2 kJ/mol)

reaction	type	reaction enthalpy (kJ/mol)
CC(=O)C=CC=C=O + water, O → CC(O)(O)C=CC=C=O	hydration of the carbonyl group	-4.7
CC(=O)C=CC=C=O + methylamine, CN → CN=C(C)C=CC=C=O + water, O	imine formation with methylamine	2.9
CC(=O)C=CC=C=O + hydrogen, [H][H] → CC(=O)CCC=C=O	hydrogenation of the C=C bond	-93.6
CC(=O)C=CC=C=O + 1,3-butadiene, C=CC=C → CC(=O)C1CC=CCC1C=C=O	Diels-Alder reaction with 1,3-butadiene	-137.2